**Enthalpies of isomers (calculated, isolated molecules, 298.15 K)**

C6H12BrNO2 (±0.02 eV):

isomer,ΔH relative to the lowest isomer listed (eV)
CC(C)(C)N[C@H](Br)C(=O)O,0.000
NCC[C@]1(Br)CCOCO1,1.135

C6H12N2OS (±0.009 eV):

isomer,ΔH relative to the lowest isomer listed (eV)
C1NC[C@H]2COCS[C@@H]2N1,0.000
C1NC[C@H]2COCS[C@H]2N1,0.041

C9H14O5S (±0.011 eV):

isomer,ΔH relative to the lowest isomer listed (eV)
C=C[C@H](OC/C=C/S(C)(=O)=O)C(=O)OC,0.000
C=C[C@H](OC/C=C\S(C)(=O)=O)C(=O)OC,0.145

C15H19NO4 (±0.013 eV):

isomer,ΔH relative to the lowest isomer listed (eV)
O=C([C@H]1CCOC1)[C@H]1COC[C@@H]1COc1ccncc1,0.000
O=C([C@H]1CCOC1)[C@H]1COC[C@H]1COc1ccncc1,0.019
O=C([C@H]1CCOC1)[C@@H]1COC[C@H]1COc1ccncc1,0.020
O=C([C@H]1CCOC1)[C@@H]1COC[C@@H]1COc1ccncc1,0.079

C6H11Br (±0.014 eV):

isomer,ΔH relative to the lowest isomer listed (eV)
C[C@H]1CCC[C@H]1Br,0.000
C/C(=C\Br)C(C)C,0.610
C=C(C)CCCBr,0.613
CC(C)/C=C/CBr,0.635
CC(C)C/C=C\Br,0.695
C[C@H](Br)C1CCC1,0.783
BrCCC1CCC1,0.934
CC(C)[C@H]1C[C@@H]1Br,0.985

C13H16ClP (±0.011 eV):

isomer,ΔH relative to the lowest isomer listed (eV)
CP(C)/C=C/[C@H]1C[C@@H]1c1ccc(Cl)cc1,0.000
CP(C)/C=C\[C@H]1C[C@@H]1c1ccc(Cl)cc1,0.007
CP(C)/C=C/[C@H]1C[C@H]1c1ccc(Cl)cc1,0.010
CP(C)/C=C\[C@H]1C[C@H]1c1ccc(Cl)cc1,0.041